Computed bond strengths (isolated molecules, 298.15 K, from a machine-learned potential, ±0.5 kcal/mol)

**CSC1C=C1CCl**

bond,radicals formed,bond dissociation enthalpy (kcal/mol)
C-S,[CH3] (methyl radical) + [S]C1C=C1CCl,70.4
C-S,C[S] + ClCC1=C[CH]1,74.1
C-C,CSC1[C]=C1 + [CH2]Cl,96.0
C-Cl,[CH2]C1=CC1SC + [Cl] (chlorine atom),67.7
C-H,[CH2]SC1C=C1CCl + [H] (hydrogen atom),93.4
C-H,CS[C]1C=C1CCl + [H] (hydrogen atom),95.2
C-H,CSC1[C]=C1CCl + [H] (hydrogen atom),106.1
C-H,CSC1C=C1[CH]Cl + [H] (hydrogen atom),83.4

**CSC1C=C1NC(C)=O**

bond,radicals formed,bond dissociation enthalpy (kcal/mol)
C-S,[CH3] (methyl radical) + CC(=O)NC1=CC1[S],71.1
C-S,C[S] + CC(=O)NC1=C[CH]1,71.4
C-N,CSC1[C]=C1 + CC([NH])=O,106.3
C-N,CSC1C=C1[NH] + C[C]=O (acetyl radical),81.3
C-C,CSC1C=C1N[C]=O + [CH3] (methyl radical),90.7
C-H,[CH2]SC1C=C1NC(C)=O + [H] (hydrogen atom),93.2
C-H,CS[C]1C=C1NC(C)=O + [H] (hydrogen atom),92.3
C-H,CSC1[C]=C1NC(C)=O + [H] (hydrogen atom),108.8
N-H,CSC1C=C1[N]C(C)=O + [H] (hydrogen atom),93.6
C-H,[CH2]C(=O)NC1=CC1SC + [H] (hydrogen atom),97.4